Bonds broken and formed, calculated (gas phase, 298.15 K, bond dissociation enthalpies in kJ/mol, from a machine-learned potential, ±2 kJ/mol)

COC(=O)COC(=O)CCl + hydrogen fluoride, F → O=C(F)CCl + COC(=O)CO; broken C-O in COC(=O)COC(=O)CCl 419, F-H in hydrogen fluoride, F 570; formed C-F in O=C(F)CCl 493, O-H in COC(=O)CO 460; ΔH 989 - 953 = 36 kJ/mol